Proton affinities (calculated, gas phase, 298.15 K, from a machine-learned potential, ±0.4 kcal/mol):

Cc1ccc(N)o1

| ion formed | atom | proton affinity (kcal/mol) |
| --- | --- | --- |
| Cc1ccc([NH3+])o1 | N | 206.2 |

Cc1ccc(O)o1

| ion formed | atom | proton affinity (kcal/mol) |
| --- | --- | --- |
| Cc1ccc([OH2+])o1 | O | 170.6 |

Cc1ccc(S)o1

| ion formed | atom | proton affinity (kcal/mol) |
| --- | --- | --- |
| Cc1ccc([SH2+])o1 | S | 186.4 |